Computed positions (Å), molecules relaxed and distorted. Atoms in the order of the SMILES, hydrogens last

**CS[C@H]1CCC=C1c1ccccc1**

0.291 eV higher:
atom x y z
C1 2.163 1.185 1.428
S2 2.401 -0.393 0.596
C3 0.779 -1.086 0.959
C4 0.456 -1.421 2.394
C5 -0.609 -0.375 2.765
C6 -1.113 0.092 1.431
C7 -0.366 -0.344 0.405
C8 -0.567 -0.030 -1.018
C9 -1.341 1.069 -1.410
C10 -1.550 1.353 -2.752
C11 -0.982 0.547 -3.735
C12 -0.201 -0.539 -3.360
C13 0.008 -0.822 -2.016
H14 1.327 1.730 0.995
H15 3.077 1.753 1.276
H16 2.008 1.048 2.497
H17 0.879 -2.124 0.368
H18 0.035 -2.420 2.500
H19 1.347 -1.369 3.016
H20 -0.191 0.461 3.334
H21 -1.405 -0.802 3.377
H22 -1.987 0.718 1.328
H23 -1.768 1.716 -0.656
H24 -2.147 2.209 -3.032
H25 -1.140 0.771 -4.780
H26 0.249 -1.168 -4.115
H27 0.628 -1.663 -1.743

Relaxed:
atom x y z
C1 2.163 1.185 1.428
S2 2.401 -0.393 0.596
C3 0.788 -1.181 0.906
C4 0.456 -1.421 2.394
C5 -0.609 -0.375 2.765
C6 -1.113 0.092 1.431
C7 -0.366 -0.344 0.405
C8 -0.567 -0.030 -1.018
C9 -1.341 1.069 -1.410
C10 -1.550 1.353 -2.752
C11 -0.982 0.547 -3.735
C12 -0.201 -0.539 -3.360
C13 0.008 -0.822 -2.016
H14 1.327 1.730 0.995
H15 3.077 1.753 1.276
H16 2.008 1.048 2.497
H17 0.879 -2.124 0.368
H18 0.035 -2.420 2.500
H19 1.347 -1.369 3.016
H20 -0.191 0.461 3.334
H21 -1.405 -0.802 3.377
H22 -1.987 0.718 1.328
H23 -1.768 1.716 -0.656
H24 -2.147 2.209 -3.032
H25 -1.140 0.771 -4.780
H26 0.249 -1.168 -4.115
H27 0.628 -1.663 -1.743

**C[C@H](CF)OC(=O)Cc1cccs1**

Relaxed:
atom x y z
C1 -0.412 -0.994 2.189
C2 0.313 -1.897 1.214
C3 1.655 -2.319 1.744
F4 2.231 -3.258 0.909
O5 0.581 -1.179 -0.006
C6 -0.438 -1.088 -0.874
O7 -1.506 -1.623 -0.727
C8 -0.072 -0.186 -2.030
C9 -0.169 1.254 -1.622
C10 -1.224 2.101 -1.826
C11 -1.008 3.396 -1.279
C12 0.207 3.506 -0.670
S13 1.090 2.041 -0.753
H14 -1.358 -0.671 1.762
H15 0.192 -0.115 2.412
H16 -0.618 -1.527 3.117
H17 -0.284 -2.774 0.971
H18 2.328 -1.464 1.805
H19 1.538 -2.769 2.730
H20 -0.777 -0.379 -2.835
H21 0.934 -0.428 -2.367
H22 -2.118 1.802 -2.350
H23 -1.719 4.206 -1.340
H24 0.632 4.366 -0.180

0.519 eV higher:
atom x y z
C1 -0.412 -0.994 2.189
C2 0.313 -1.897 1.214
C3 1.655 -2.319 1.744
F4 2.231 -3.258 0.909
O5 0.581 -1.179 -0.006
C6 -0.524 -1.130 -0.862
O7 -1.506 -1.623 -0.727
C8 -0.072 -0.186 -2.030
C9 -0.169 1.254 -1.622
C10 -1.224 2.101 -1.826
C11 -1.008 3.396 -1.279
C12 0.207 3.506 -0.670
S13 1.090 2.041 -0.753
H14 -1.358 -0.671 1.762
H15 0.192 -0.115 2.412
H16 -0.618 -1.527 3.117
H17 -0.284 -2.774 0.971
H18 2.328 -1.464 1.805
H19 1.538 -2.769 2.730
H20 -0.777 -0.379 -2.835
H21 0.934 -0.428 -2.367
H22 -2.118 1.802 -2.350
H23 -1.719 4.206 -1.340
H24 0.632 4.366 -0.180

**C=C(C)/C=C\C(C)=O**

Relaxed:
atom x y z
C1 2.028 -1.943 0.841
C2 1.234 -0.972 0.360
C3 1.788 0.106 -0.521
C4 -0.165 -0.987 0.792
C5 -1.227 -0.262 0.392
C6 -1.338 0.695 -0.738
C7 -2.220 1.893 -0.488
O8 -0.797 0.518 -1.812
H9 3.075 -1.991 0.579
H10 1.642 -2.711 1.496
H11 2.875 0.057 -0.525
H12 1.419 0.014 -1.539
H13 1.489 1.091 -0.162
H14 -0.354 -1.675 1.610
H15 -2.144 -0.386 0.958
H16 -1.791 2.505 0.305
H17 -3.206 1.572 -0.150
H18 -2.311 2.478 -1.398

7.122 eV higher:
atom x y z
C1 1.990 -1.836 0.762
C2 1.302 -0.884 0.371
C3 1.655 0.008 -0.431
C4 -0.253 -0.995 0.658
C5 -1.463 -0.236 0.508
C6 -1.369 0.806 -0.639
C7 -2.385 1.922 -0.410
O8 -1.155 0.509 -1.783
H9 3.025 -2.053 0.729
H10 1.581 -2.906 1.416
H11 2.918 0.010 -0.546
H12 1.464 -0.139 -1.472
H13 1.445 1.169 -0.071
H14 -0.219 -1.665 1.768
H15 -2.301 -0.432 0.818
H16 -1.750 2.396 0.457
H17 -3.310 1.441 -0.315
H18 -2.343 2.438 -1.528

**CC(=O)ONC(=S)Nc1ccc(C#N)cc1**

6.087 eV higher:
atom x y z
C1 3.782 2.602 0.581
C2 3.510 1.548 -0.444
O3 3.743 1.554 -1.617
O4 2.698 0.543 -0.097
N5 2.520 -0.538 -0.982
C6 1.226 -0.674 -1.351
S7 0.916 -1.552 -2.700
N8 0.442 -0.497 -0.196
C9 -0.946 -0.832 -0.070
C10 -1.883 -1.495 -0.844
C11 -3.195 -1.553 -0.494
C12 -3.526 -0.985 0.662
C13 -5.130 -1.070 0.977
N14 -6.068 -1.254 1.224
C15 -2.819 -0.282 1.487
C16 -1.587 -0.166 1.117
H17 4.437 2.072 1.341
H18 4.233 3.443 0.036
H19 2.817 2.810 1.192
H20 3.027 -0.245 -1.877
H21 0.975 -0.071 0.539
H22 -1.428 -1.941 -1.691
H23 -3.784 -2.106 -1.109
H24 -3.173 0.330 2.349
H25 -0.727 0.573 1.734

Relaxed:
atom x y z
C1 3.725 2.553 0.568
C2 3.472 1.557 -0.517
O3 3.825 1.621 -1.660
O4 2.784 0.482 -0.019
N5 2.567 -0.531 -1.006
C6 1.218 -0.812 -1.245
S7 0.848 -1.500 -2.694
N8 0.427 -0.533 -0.189
C9 -0.948 -0.719 0.017
C10 -1.782 -1.467 -0.813
C11 -3.127 -1.591 -0.493
C12 -3.651 -0.984 0.646
C13 -5.041 -1.123 0.966
N14 -6.164 -1.233 1.230
C15 -2.812 -0.240 1.480
C16 -1.475 -0.112 1.163
H17 4.435 2.133 1.279
H18 4.137 3.454 0.129
H19 2.804 2.776 1.102
H20 3.049 -0.253 -1.856
H21 0.901 -0.065 0.568
H22 -1.384 -1.942 -1.693
H23 -3.775 -2.170 -1.134
H24 -3.212 0.231 2.365
H25 -0.826 0.468 1.808